**Bond strengths of CSc1ccc(C=O)cn1, computed (gas phase, 298.15 K, from a machine-learned potential, ±0.5 kcal/mol)**

| bond | radicals formed | bond dissociation enthalpy (kcal/mol) |
| --- | --- | --- |
| C-S | [CH3] + O=Cc1ccc([S])nc1 | 75.9 |
| C-S | C[S] + O=Cc1cc[c]nc1 | 85.8 |
| C-H | CSc1ccc([C]=O)cn1 + [H] | 91.1 |
| C-H | [CH2]Sc1ccc(C=O)cn1 + [H] | 94.9 |
| C-C | CSc1cc[c]cn1 + [CH]=O | 100.6 |
| C-H | CSc1ccc(C=O)[c]n1 + [H] | 107.7 |
| C-H | CSc1c[c]c(C=O)cn1 + [H] | 113.5 |
| C-H | CSc1[c]cc(C=O)cn1 + [H] | 113.8 |